## Proton affinities (calculated, isolated molecules, 298.15 K, from a machine-learned potential, ±1.8 kJ/mol)

### CCC#CCCO

{"ion_formed": "CCC#CCC[OH2+]", "atom": "O", "proton_affinity_kj_per_mol": 808}

### CCC#CCOC

{"ion_formed": "CCC#CC[OH+]C", "atom": "O", "proton_affinity_kj_per_mol": 816}